Computed positions (Å) and forces (meV/Å, ±9), a distorted molecule. Atoms in the order of the SMILES, hydrogens last

C=C(C)C[C@@](O)(OC)c1ccco1

Energy above the relaxed shape: 10111 meV

27
positions, forces
C 0.082 -3.000 1.270 -933 716 -18
C -0.208 -2.357 0.098 879 -615 2201
C 0.055 -3.148 -1.266 -3813 6418 1734
C -0.692 -0.932 0.259 -987 -511 -6753
C 0.358 0.150 0.332 -8911 1380 -12532
O 1.253 0.034 1.097 8488 -2570 8487
O 0.841 0.117 -1.115 -773 -1982 1410
C 1.954 0.919 -1.374 -14066 1490 -15913
C -0.375 1.494 0.311 1273 -786 890
C -0.036 2.366 1.263 -7619 4724 -10543
C -0.923 3.541 0.742 -2049 2715 4544
C -1.754 3.210 -0.307 11052 -6243 6575
O -1.260 1.905 -0.661 -529 -102 53
H -0.214 -2.461 2.295 929 -1827 -2199
H 0.391 -4.057 1.063 -72 944 1480
H 0.364 -4.096 -0.928 547 -1040 -683
H 0.676 -2.289 -1.720 -499 -2282 -363
H -1.118 -2.965 -1.546 2910 -1353 -572
H -1.553 -0.644 -0.700 2808 -679 2749
H -1.167 -0.645 1.075 -2941 -368 4233
H 1.451 -0.947 1.260 -278 1620 -233
H 2.439 0.986 -0.688 11499 957 13325
H 1.392 1.986 -1.557 2003 -1571 277
H 2.081 0.523 -2.415 1880 808 1154
H 0.333 2.268 2.094 4339 -888 8248
H -1.339 4.549 1.577 1732 -3014 -2918
H -2.436 3.686 -0.694 -6871 4059 -4631